Calculated bond dissociation enthalpy by substituent (isolated molecules, 298.15 K, ±2 kJ/mol):

{"substituent": "carboxy", "molecule": "NC(C(=O)O)C(=O)OCC(F)(F)F", "product": "N[CH]C(=O)O + O=[C]OCC(F)(F)F", "bond_dissociation_enthalpy_kj_per_mol": 303}
{"substituent": "vinyl", "molecule": "C=CC(N)C(=O)OCC(F)(F)F", "product": "C=C[CH]N + O=[C]OCC(F)(F)F", "bond_dissociation_enthalpy_kj_per_mol": 303}
{"substituent": "ethynyl", "molecule": "C#CC(N)C(=O)OCC(F)(F)F", "product": "C#C[CH]N + O=[C]OCC(F)(F)F", "bond_dissociation_enthalpy_kj_per_mol": 308}
{"substituent": "nitro", "molecule": "NC(C(=O)OCC(F)(F)F)[N+](=O)[O-]", "product": "N[CH][N+](=O)[O-] + O=[C]OCC(F)(F)F", "bond_dissociation_enthalpy_kj_per_mol": 308}
{"substituent": "carbamoyl", "molecule": "NC(=O)C(N)C(=O)OCC(F)(F)F", "product": "N[CH]C(N)=O + O=[C]OCC(F)(F)F", "bond_dissociation_enthalpy_kj_per_mol": 321}
{"substituent": "trifluoromethyl", "molecule": "NC(C(=O)OCC(F)(F)F)C(F)(F)F", "product": "N[CH]C(F)(F)F + O=[C]OCC(F)(F)F", "bond_dissociation_enthalpy_kj_per_mol": 347}
{"substituent": "mercapto", "molecule": "NC(S)C(=O)OCC(F)(F)F", "product": "N[CH]S + O=[C]OCC(F)(F)F", "bond_dissociation_enthalpy_kj_per_mol": 351}
{"substituent": "methylthio", "molecule": "CSC(N)C(=O)OCC(F)(F)F", "product": "CS[CH]N + O=[C]OCC(F)(F)F", "bond_dissociation_enthalpy_kj_per_mol": 355}
{"substituent": "amino", "molecule": "NC(N)C(=O)OCC(F)(F)F", "product": "N[CH]N + O=[C]OCC(F)(F)F", "bond_dissociation_enthalpy_kj_per_mol": 363}
{"substituent": "acetamido", "molecule": "CC(=O)NC(N)C(=O)OCC(F)(F)F", "product": "CC(=O)N[CH]N + O=[C]OCC(F)(F)F", "bond_dissociation_enthalpy_kj_per_mol": 365}
{"substituent": "methoxy", "molecule": "COC(N)C(=O)OCC(F)(F)F", "product": "CO[CH]N + O=[C]OCC(F)(F)F", "bond_dissociation_enthalpy_kj_per_mol": 366}
{"substituent": "chloro", "molecule": "NC(Cl)C(=O)OCC(F)(F)F", "product": "N[CH]Cl + O=[C]OCC(F)(F)F", "bond_dissociation_enthalpy_kj_per_mol": 367}
{"substituent": "tert-butyl", "molecule": "CC(C)(C)C(N)C(=O)OCC(F)(F)F", "product": "CC(C)(C)[CH]N + O=[C]OCC(F)(F)F", "bond_dissociation_enthalpy_kj_per_mol": 368}
{"substituent": "methyl", "molecule": "CC(N)C(=O)OCC(F)(F)F", "product": "C[CH]N + O=[C]OCC(F)(F)F", "bond_dissociation_enthalpy_kj_per_mol": 369}
{"substituent": "isopropyl", "molecule": "CC(C)C(N)C(=O)OCC(F)(F)F", "product": "CC(C)[CH]N + O=[C]OCC(F)(F)F", "bond_dissociation_enthalpy_kj_per_mol": 372}
{"substituent": "benzyl", "molecule": "NC(Cc1ccccc1)C(=O)OCC(F)(F)F", "product": "N[CH]Cc1ccccc1 + O=[C]OCC(F)(F)F", "bond_dissociation_enthalpy_kj_per_mol": 372}
{"substituent": "acetoxy", "molecule": "CC(=O)OC(N)C(=O)OCC(F)(F)F", "product": "CC(=O)O[CH]N + O=[C]OCC(F)(F)F", "bond_dissociation_enthalpy_kj_per_mol": 372}
{"substituent": "hydroxymethyl", "molecule": "NC(CO)C(=O)OCC(F)(F)F", "product": "N[CH]CO + O=[C]OCC(F)(F)F", "bond_dissociation_enthalpy_kj_per_mol": 372}
{"substituent": "hydroxy", "molecule": "NC(O)C(=O)OCC(F)(F)F", "product": "N[CH]O + O=[C]OCC(F)(F)F", "bond_dissociation_enthalpy_kj_per_mol": 373}
{"substituent": "bromo", "molecule": "NC(Br)C(=O)OCC(F)(F)F", "product": "N[CH]Br + O=[C]OCC(F)(F)F", "bond_dissociation_enthalpy_kj_per_mol": 375}

{"substituent": "H", "molecule": "3-isopropylpyridine, CC(C)c1cccnc1", "product": "CC(C)c1[c]nccc1 + [H]", "bond_dissociation_enthalpy_kj_per_mol": 445}
{"substituent": "methyl", "molecule": "Cc1cncc(C(C)C)c1", "product": "Cc1cn[c]c(C(C)C)c1 + [H]", "bond_dissociation_enthalpy_kj_per_mol": 445}
{"substituent": "hydroxymethyl", "molecule": "CC(C)c1cncc(CO)c1", "product": "CC(C)c1[c]ncc(CO)c1 + [H]", "bond_dissociation_enthalpy_kj_per_mol": 445}
{"substituent": "isopropyl", "molecule": "CC(C)c1cncc(C(C)C)c1", "product": "CC(C)c1[c]ncc(C(C)C)c1 + [H]", "bond_dissociation_enthalpy_kj_per_mol": 445}
{"substituent": "ethyl", "molecule": "CCc1cncc(C(C)C)c1", "product": "CCc1cn[c]c(C(C)C)c1 + [H]", "bond_dissociation_enthalpy_kj_per_mol": 445}
{"substituent": "benzyl", "molecule": "CC(C)c1cncc(Cc2ccccc2)c1", "product": "CC(C)c1[c]ncc(Cc2ccccc2)c1 + [H]", "bond_dissociation_enthalpy_kj_per_mol": 446}
{"substituent": "acetyl", "molecule": "CC(=O)c1cncc(C(C)C)c1", "product": "CC(=O)c1cn[c]c(C(C)C)c1 + [H]", "bond_dissociation_enthalpy_kj_per_mol": 446}
{"substituent": "carboxy", "molecule": "CC(C)c1cncc(C(=O)O)c1", "product": "CC(C)c1[c]ncc(C(=O)O)c1 + [H]", "bond_dissociation_enthalpy_kj_per_mol": 446}
{"substituent": "methoxycarbonyl", "molecule": "COC(=O)c1cncc(C(C)C)c1", "product": "COC(=O)c1cn[c]c(C(C)C)c1 + [H]", "bond_dissociation_enthalpy_kj_per_mol": 446}
{"substituent": "methylthio", "molecule": "CSc1cncc(C(C)C)c1", "product": "CSc1cn[c]c(C(C)C)c1 + [H]", "bond_dissociation_enthalpy_kj_per_mol": 446}
{"substituent": "phenyl", "molecule": "CC(C)c1cncc(-c2ccccc2)c1", "product": "CC(C)c1[c]ncc(-c2ccccc2)c1 + [H]", "bond_dissociation_enthalpy_kj_per_mol": 446}
{"substituent": "carbamoyl", "molecule": "CC(C)c1cncc(C(N)=O)c1", "product": "CC(C)c1[c]ncc(C(N)=O)c1 + [H]", "bond_dissociation_enthalpy_kj_per_mol": 447}
{"substituent": "methylsulfonyl", "molecule": "CC(C)c1cncc(S(C)(=O)=O)c1", "product": "CC(C)c1[c]ncc(S(C)(=O)=O)c1 + [H]", "bond_dissociation_enthalpy_kj_per_mol": 448}
{"substituent": "bromo", "molecule": "CC(C)c1cncc(Br)c1", "product": "CC(C)c1[c]ncc(Br)c1 + [H]", "bond_dissociation_enthalpy_kj_per_mol": 448}
{"substituent": "chloro", "molecule": "CC(C)c1cncc(Cl)c1", "product": "CC(C)c1[c]ncc(Cl)c1 + [H]", "bond_dissociation_enthalpy_kj_per_mol": 449}
{"substituent": "dimethylamino", "molecule": "CC(C)c1cncc(N(C)C)c1", "product": "CC(C)c1[c]ncc(N(C)C)c1 + [H]", "bond_dissociation_enthalpy_kj_per_mol": 449}
{"substituent": "amino", "molecule": "CC(C)c1cncc(N)c1", "product": "CC(C)c1[c]ncc(N)c1 + [H]", "bond_dissociation_enthalpy_kj_per_mol": 449}
{"substituent": "hydroxy", "molecule": "CC(C)c1cncc(O)c1", "product": "CC(C)c1[c]ncc(O)c1 + [H]", "bond_dissociation_enthalpy_kj_per_mol": 450}
{"substituent": "fluoro", "molecule": "CC(C)c1cncc(F)c1", "product": "CC(C)c1[c]ncc(F)c1 + [H]", "bond_dissociation_enthalpy_kj_per_mol": 450}
{"substituent": "acetamido", "molecule": "CC(=O)Nc1cncc(C(C)C)c1", "product": "CC(=O)Nc1cn[c]c(C(C)C)c1 + [H]", "bond_dissociation_enthalpy_kj_per_mol": 451}

{"substituent": "2-thienyl", "molecule": "CC(CC=O)c1cccs1", "product": "[CH3] + O=CC[CH]c1cccs1", "bond_dissociation_enthalpy_kj_per_mol": 310}
{"substituent": "isopropenyl", "molecule": "C=C(C)C(C)CC=O", "product": "C=C(C)[CH]CC=O + [CH3]", "bond_dissociation_enthalpy_kj_per_mol": 317}
{"substituent": "4-chlorophenyl", "molecule": "CC(CC=O)c1ccc(Cl)cc1", "product": "[CH3] + O=CC[CH]c1ccc(Cl)cc1", "bond_dissociation_enthalpy_kj_per_mol": 321}
{"substituent": "4-pyridyl", "molecule": "CC(CC=O)c1ccncc1", "product": "[CH3] + O=CC[CH]c1ccncc1", "bond_dissociation_enthalpy_kj_per_mol": 325}
{"substituent": "ethynyl", "molecule": "C#CC(C)CC=O", "product": "C#C[CH]CC=O + [CH3]", "bond_dissociation_enthalpy_kj_per_mol": 328}
{"substituent": "dimethylamino", "molecule": "CC(CC=O)N(C)C", "product": "[CH3] + CN(C)[CH]CC=O", "bond_dissociation_enthalpy_kj_per_mol": 334}
{"substituent": "methylthio", "molecule": "CSC(C)CC=O", "product": "CS[CH]CC=O + [CH3]", "bond_dissociation_enthalpy_kj_per_mol": 343}
{"substituent": "dihydroxyboryl", "molecule": "CC(CC=O)B(O)O", "product": "[CH3] + O=CC[CH]B(O)O", "bond_dissociation_enthalpy_kj_per_mol": 348}
{"substituent": "carboxy", "molecule": "CC(CC=O)C(=O)O", "product": "[CH3] + O=CC[CH]C(=O)O", "bond_dissociation_enthalpy_kj_per_mol": 352}
{"substituent": "silyl", "molecule": "CC([SiH3])CC=O", "product": "[CH3] + O=CC[CH][SiH3]", "bond_dissociation_enthalpy_kj_per_mol": 353}
{"substituent": "methoxycarbonyl", "molecule": "COC(=O)C(C)CC=O", "product": "COC(=O)[CH]CC=O + [CH3]", "bond_dissociation_enthalpy_kj_per_mol": 353}
{"substituent": "cyclopropyl", "molecule": "CC(CC=O)C1CC1", "product": "[CH3] + O=CC[CH]C1CC1", "bond_dissociation_enthalpy_kj_per_mol": 364}
{"substituent": "ethyl", "molecule": "CCC(C)CC=O", "product": "CC[CH]CC=O + [CH3]", "bond_dissociation_enthalpy_kj_per_mol": 368}
{"substituent": "hydroxymethyl", "molecule": "CC(CO)CC=O", "product": "[CH3] + O=CC[CH]CO", "bond_dissociation_enthalpy_kj_per_mol": 370}
{"substituent": "nitro", "molecule": "CC(CC=O)[N+](=O)[O-]", "product": "[CH3] + O=CC[CH][N+](=O)[O-]", "bond_dissociation_enthalpy_kj_per_mol": 371}
{"substituent": "H", "molecule": "CCCC=O", "product": "[CH3] + [CH2]CC=O", "bond_dissociation_enthalpy_kj_per_mol": 374}
{"substituent": "fluoromethyl", "molecule": "CC(CF)CC=O", "product": "[CH3] + O=CC[CH]CF", "bond_dissociation_enthalpy_kj_per_mol": 376}
{"substituent": "acetoxy", "molecule": "CC(=O)OC(C)CC=O", "product": "CC(=O)O[CH]CC=O + [CH3]", "bond_dissociation_enthalpy_kj_per_mol": 378}
{"substituent": "cyanomethyl", "molecule": "CC(CC#N)CC=O", "product": "[CH3] + N#CC[CH]CC=O", "bond_dissociation_enthalpy_kj_per_mol": 379}
{"substituent": "trifluoromethyl", "molecule": "CC(CC=O)C(F)(F)F", "product": "[CH3] + O=CC[CH]C(F)(F)F", "bond_dissociation_enthalpy_kj_per_mol": 384}